Calculated positions (Å), relaxed molecules. Atoms in the order of the SMILES, hydrogens last

**C=C[C@@H](O/C=C/c1ccc(Cl)cc1)[S@](C)=O**

{"atoms": ["C", "C", "C", "O", "C", "C", "C", "C", "C", "C", "Cl", "C", "C", "S", "C", "O", "H", "H", "H", "H", "H", "H", "H", "H", "H", "H", "H", "H", "H"],
 "positions": [[0.506, -2.996, -3.217], [1.153, -1.837, -3.325], [1.074, -0.738, -2.324], [0.182, -1.059, -1.299], [-0.191, -0.014, -0.493], [-0.979, -0.221, 0.563], [-1.39, 0.853, 1.47], [-0.625, 2.013, 1.64], [-1.046, 3.029, 2.487], [-2.237, 2.884, 3.187], [-2.761, 4.147, 4.251], [-3.004, 1.736, 3.057], [-2.574, 0.728, 2.202], [2.786, -0.36, -1.699], [2.912, -1.77, -0.601], [2.662, 0.844, -0.841], [-0.141, -3.198, -2.377], [0.607, -3.753, -3.979], [1.797, -1.64, -4.173], [0.799, 0.21, -2.8], [0.201, 0.955, -0.77], [-1.347, -1.222, 0.754], [0.324, 2.112, 1.13], [-0.45, 3.92, 2.617], [-3.922, 1.634, 3.617], [-3.173, -0.165, 2.093], [2.832, -2.688, -1.18], [3.889, -1.699, -0.131], [2.122, -1.701, 0.142]]}

C3 [C@@H]: H20, O4, S14 clockwise seen from C2
C5=C6 E: O4 and C7 on opposite sides

**CS(=O)(=O)/C=N/C(=O)Cc1cccs1**

{"atoms": ["C", "S", "O", "O", "C", "N", "C", "O", "C", "C", "C", "C", "C", "S", "H", "H", "H", "H", "H", "H", "H", "H", "H"],
 "positions": [[0.226, -2.661, -2.251], [-0.662, -1.144, -2.165], [0.151, -0.091, -2.697], [-1.992, -1.347, -2.651], [-0.804, -0.83, -0.415], [-0.122, -1.504, 0.404], [-0.192, -1.205, 1.786], [-0.935, -1.79, 2.529], [0.795, -0.135, 2.22], [0.449, 1.176, 1.586], [1.023, 1.754, 0.487], [0.352, 2.935, 0.066], [-0.726, 3.225, 0.851], [-0.928, 2.072, 2.102], [1.193, -2.54, -1.775], [0.336, -2.853, -3.316], [-0.356, -3.442, -1.774], [-1.5, -0.023, -0.178], [1.796, -0.427, 1.904], [0.763, -0.093, 3.307], [1.883, 1.335, -0.015], [0.653, 3.533, -0.778], [-1.403, 4.058, 0.772]]}

C5=N6 E: S2 and C7 on opposite sides

**C=C[C@@H](OC/C=C\CCl)c1ccc(N)cc1**

{"atoms": ["C", "C", "C", "O", "C", "C", "C", "C", "Cl", "C", "C", "C", "C", "N", "C", "C", "H", "H", "H", "H", "H", "H", "H", "H", "H", "H", "H", "H", "H", "H", "H", "H"],
 "positions": [[-2.854, -2.785, 0.504], [-2.569, -1.486, 0.544], [-1.199, -0.912, 0.739], [-0.292, -1.991, 0.936], [1.04, -1.574, 1.185], [1.169, -0.853, 2.493], [1.778, 0.314, 2.715], [2.452, 1.16, 1.69], [1.969, 2.878, 1.897], [-0.79, -0.043, -0.429], [-0.458, 1.294, -0.246], [-0.031, 2.082, -1.31], [0.073, 1.537, -2.589], [0.566, 2.296, -3.651], [-0.262, 0.191, -2.777], [-0.689, -0.584, -1.712], [-3.869, -3.121, 0.348], [-2.081, -3.528, 0.63], [-3.352, -0.747, 0.415], [-1.21, -0.278, 1.635], [1.413, -0.973, 0.353], [1.619, -2.496, 1.219], [0.727, -1.37, 3.339], [1.82, 0.699, 3.727], [3.532, 1.148, 1.803], [2.189, 0.888, 0.672], [-0.515, 1.731, 0.744], [0.238, 3.116, -1.141], [0.263, 1.985, -4.559], [0.445, 3.289, -3.543], [-0.179, -0.244, -3.765], [-0.942, -1.625, -1.867]]}

C3 [C@@H]: H20, O4, C10 clockwise seen from C2
C6=C7 Z: C5 and C8 on the same side

**C=C(C)[C@@H]1C(=O)NC(=O)[C@H]1c1ccc(N)cc1**

{"atoms": ["C", "C", "C", "C", "C", "O", "N", "C", "O", "C", "C", "C", "C", "C", "N", "C", "C", "H", "H", "H", "H", "H", "H", "H", "H", "H", "H", "H", "H", "H", "H"],
 "positions": [[1.98, -0.922, 1.959], [0.693, -0.717, 2.246], [-0.087, -1.615, 3.159], [-0.048, 0.429, 1.617], [-0.922, 1.212, 2.586], [-0.655, 1.562, 3.708], [-2.107, 1.495, 1.929], [-2.23, 0.915, 0.677], [-3.159, 1.084, -0.07], [-1.012, 0.02, 0.477], [-0.403, 0.075, -0.893], [0.198, -1.057, -1.437], [0.837, -1.011, -2.668], [0.888, 0.178, -3.393], [1.578, 0.247, -4.605], [0.288, 1.318, -2.852], [-0.349, 1.263, -1.622], [2.524, -0.253, 1.307], [2.517, -1.765, 2.374], [-0.993, -1.986, 2.675], [-0.395, -1.069, 4.052], [0.509, -2.472, 3.464], [0.672, 1.147, 1.217], [-2.83, 2.068, 2.334], [-1.37, -0.996, 0.665], [0.169, -1.99, -0.889], [1.3, -1.904, -3.07], [1.653, -0.633, -5.087], [1.26, 0.975, -5.222], [0.317, 2.25, -3.403], [-0.821, 2.157, -1.237]]}

**C=CC[C@@H]1CC[C@@H]1C(C)C**

{"atoms": ["C", "C", "C", "C", "C", "C", "C", "C", "C", "C", "H", "H", "H", "H", "H", "H", "H", "H", "H", "H", "H", "H", "H", "H", "H", "H", "H", "H"],
 "positions": [[2.855, -2.348, -1.272], [2.384, -1.749, -0.178], [1.436, -0.592, -0.181], [0.111, -0.955, 0.485], [-0.769, -1.854, -0.416], [-1.518, -0.588, -0.889], [-0.995, 0.135, 0.371], [-0.634, 1.606, 0.302], [-1.854, 2.431, -0.09], [-0.065, 2.086, 1.632], [3.529, -3.19, -1.208], [2.581, -2.003, -2.26], [2.679, -2.126, 0.797], [1.89, 0.25, 0.349], [1.266, -0.268, -1.211], [0.303, -1.329, 1.492], [-0.25, -2.451, -1.164], [-1.415, -2.504, 0.171], [-2.595, -0.655, -1.026], [-1.073, -0.175, -1.796], [-1.711, -0.011, 1.186], [0.129, 1.738, -0.473], [-1.605, 3.49, -0.165], [-2.261, 2.11, -1.049], [-2.641, 2.326, 0.66], [0.81, 1.507, 1.929], [0.226, 3.136, 1.583], [-0.814, 1.983, 2.42]]}

**C=CCCBC(F)(F)F**

{"atoms": ["C", "C", "C", "C", "B", "C", "F", "F", "F", "H", "H", "H", "H", "H", "H", "H", "H"],
 "positions": [[1.094, 1.865, -1.615], [0.034, 1.058, -1.605], [0.101, -0.432, -1.476], [-0.539, -0.902, -0.166], [0.197, -0.505, 1.132], [-0.551, -0.637, 2.545], [-1.713, -1.313, 2.505], [-0.843, 0.603, 2.996], [0.202, -1.234, 3.485], [2.1, 1.469, -1.552], [0.985, 2.937, -1.691], [-0.959, 1.49, -1.664], [-0.412, -0.895, -2.322], [1.143, -0.753, -1.516], [-1.596, -0.622, -0.114], [-0.563, -2.004, -0.121], [1.32, -0.125, 1.181]]}

**CC(C)[C@@H](O)C(=O)CF**

{"atoms": ["C", "C", "C", "C", "O", "C", "O", "C", "F", "H", "H", "H", "H", "H", "H", "H", "H", "H", "H", "H"],
 "positions": [[-0.809, -1.208, -0.948], [0.447, -0.436, -0.564], [1.352, -0.233, -1.772], [0.099, 0.938, 0.041], [-0.603, 1.74, -0.872], [-0.724, 0.766, 1.296], [-1.878, 1.138, 1.345], [-0.123, 0.072, 2.496], [1.256, 0.051, 2.436], [-1.456, -1.4, -0.09], [-0.541, -2.169, -1.384], [-1.385, -0.649, -1.684], [1.0, -0.993, 0.196], [2.27, 0.285, -1.494], [1.623, -1.194, -2.21], [0.842, 0.359, -2.53], [1.034, 1.435, 0.316], [-1.488, 1.857, -0.504], [-0.486, -0.955, 2.53], [-0.432, 0.596, 3.398]]}

C4 [C@@H]: H17, O5, C6 clockwise seen from C2